# Bond dissociation enthalpies of O=CN1CCC(Br)CC1=O (computed, isolated molecules, 298.15 K, ±0.5 kcal/mol)

bond: radicals formed; bond dissociation enthalpy (kcal/mol)
C-N: [CH]=O (formyl radical) + O=C1CC(Br)CC[N]1; 99.5
C-Br: O=CN1CC[CH]CC1=O + [Br] (bromine atom); 69.0
C-H: O=[C]N1CCC(Br)CC1=O + [H] (hydrogen atom); 97.3
C-H: O=CN1[CH]CC(Br)CC1=O + [H] (hydrogen atom); 93.9
C-H: O=CN1C[CH]C(Br)CC1=O + [H] (hydrogen atom); 96.9
C-H: O=CN1CC[C](Br)CC1=O + [H] (hydrogen atom); 97.7
C-H: O=CN1CCC(Br)[CH]C1=O + [H] (hydrogen atom); 91.5